**Geometry, calculated (isolated molecules, Å, at the energy minimum)**

O=C(/C=C/c1ccco1)OCOc1ccccc1, C14H12O4:

30
O=C(/C=C/c1ccco1)OCOc1ccccc1 C14H12O4
H -1.671 1.397 1.737
C -0.090 2.829 1.422
O 0.978 2.055 1.804
H -1.696 -4.654 -3.321
O 2.348 -0.752 1.116
O -0.502 -3.557 -2.042
H -0.520 5.971 0.252
C -2.416 3.286 1.044
C -1.413 2.403 1.444
C 0.541 -1.753 -0.080
C 1.491 -4.430 -2.549
O 0.217 -0.128 1.551
C -0.683 -4.503 -2.997
H -2.892 5.243 0.305
C 0.707 0.855 2.453
H -0.074 0.977 3.201
C 0.835 -3.518 -1.774
H 1.270 4.412 0.976
C -2.107 4.569 0.616
H 2.551 -4.611 -2.543
H 2.381 -2.583 -0.616
C 1.312 -2.592 -0.788
C 1.168 -0.851 0.897
C -0.776 4.976 0.586
H 1.644 0.524 2.884
H -0.531 -1.711 -0.200
H 0.640 -5.847 -4.078
C 0.498 -5.072 -3.347
H -3.444 2.953 1.062
C 0.232 4.113 0.987

Rotational constants (GHz): 0.882, 0.154, 0.140

CC(=O)[C@@H]1C[C@@H]1/C=C/CC(=O)O, C9H12O3:

24
CC(=O)[C@@H]1C[C@@H]1/C=C/CC(=O)O C9H12O3
H -1.380 -3.187 2.449
H -0.713 -2.925 -2.155
C -0.637 -0.982 -1.082
O 1.188 -2.084 1.125
C -0.023 -2.164 1.152
H 0.969 5.207 0.784
H -1.479 -1.435 2.531
C -0.172 -2.364 -1.409
O 1.426 4.506 0.303
O -0.680 3.744 0.248
C 0.479 3.607 -0.041
H 1.442 2.903 -1.762
C 0.328 0.095 -0.804
H 1.945 2.097 -0.295
H 1.268 -0.194 -0.350
H -1.553 -0.658 -1.558
H 0.893 -2.539 -1.353
C -0.845 -2.135 -0.087
H -0.860 1.666 -1.529
C -0.785 -2.273 2.445
C 1.070 2.468 -0.829
H -0.097 -2.274 3.284
H -1.871 -2.456 0.024
C 0.087 1.375 -1.090

Rotational constants (GHz): 1.656, 0.387, 0.357

CC(=O)[C@@H]1C[C@@H]1/C=C\CC(=O)O, C9H12O3:

24
CC(=O)[C@@H]1C[C@@H]1/C=C\CC(=O)O C9H12O3
C 1.503 0.262 -0.865
C 0.686 1.090 0.136
H -3.053 0.923 1.735
H 2.832 1.166 0.616
H 2.329 2.315 -0.724
H 1.707 -2.096 -2.353
C 1.348 -2.223 -1.331
H -1.150 -0.061 2.820
H 0.260 -2.155 -1.354
C -2.173 0.866 1.097
H 1.089 0.099 2.040
C -0.967 0.406 1.862
C 2.115 1.427 -0.149
H -2.034 1.872 0.693
C -2.522 -0.006 -0.086
H -3.900 -0.282 -1.316
H -0.058 1.710 -0.346
C 1.877 -1.121 -0.457
H 1.206 0.384 -1.896
O 2.530 -1.340 0.543
C 0.292 0.501 1.428
O -3.757 0.286 -0.548
H 1.660 -3.188 -0.944
O -1.822 -0.836 -0.601

Rotational constants (GHz): 1.477, 0.597, 0.513